## Conformers (computed, gas phase, atoms numbered as in the SMILES, hydrogens last, ±0.1 kcal/mol)

### CC(=O)C/C=C\[C@H](C=O)CN

conformer: shape, energy above the lowest (kcal/mol)
1: C1-C2-C4-C5 177°; C2-C4-C5-C6 -110°; C5-C6-C7-C8 -146°; C6-C7-C8-O9 -6°; C6-C7-C10-N11 -66°, 0.00
2: C1-C2-C4-C5 -169°; C2-C4-C5-C6 -114°; C5-C6-C7-C8 -146°; C6-C7-C8-O9 -6°; C6-C7-C10-N11 -67°, 0.01
3: C1-C2-C4-C5 160°; C2-C4-C5-C6 79°; C5-C6-C7-C8 -112°; C6-C7-C8-O9 -116°; C6-C7-C10-N11 -175°, 0.36
4: C1-C2-C4-C5 173°; C2-C4-C5-C6 -96°; C5-C6-C7-C8 49°; C6-C7-C8-O9 -119°; C6-C7-C10-N11 -172°, 0.93
5: C1-C2-C4-C5 -76°; C2-C4-C5-C6 -85°; C5-C6-C7-C8 -122°; C6-C7-C8-O9 -9°; C6-C7-C10-N11 -63°, 1.27

### CC(=O)C/C=C/[C@H](C=O)S(C)(=O)=O

1: C1-C2-C4-C5 178°; C2-C4-C5-C6 111°; C5-C6-C7-C8 -138°; C6-C7-C8-O9 7°; C6-C7-S10-C11 -64°, 0.00
2: C1-C2-C4-C5 -175°; C2-C4-C5-C6 -110°; C5-C6-C7-C8 29°; C6-C7-C8-O9 -27°; C6-C7-S10-C11 62°, 0.50
3: C1-C2-C4-C5 -69°; C2-C4-C5-C6 111°; C5-C6-C7-C8 -136°; C6-C7-C8-O9 149°; C6-C7-S10-C11 -171°, 0.76
4: C1-C2-C4-C5 180°; C2-C4-C5-C6 -124°; C5-C6-C7-C8 -153°; C6-C7-C8-O9 -26°; C6-C7-S10-C11 53°, 0.83
5: C1-C2-C4-C5 -179°; C2-C4-C5-C6 -126°; C5-C6-C7-C8 -129°; C6-C7-C8-O9 148°; C6-C7-S10-C11 -173°, 1.27

### CC(=O)C/C=C\[C@H](C=O)S(C)(=O)=O

1: C1-C2-C4-C5 174°; C2-C4-C5-C6 -100°; C5-C6-C7-C8 -167°; C6-C7-C8-O9 -19°; C6-C7-S10-C11 39°, 0.00
2: C1-C2-C4-C5 -68°; C2-C4-C5-C6 -67°; C5-C6-C7-C8 -136°; C6-C7-C8-O9 146°; C6-C7-S10-C11 -158°, 1.13
3: C1-C2-C4-C5 159°; C2-C4-C5-C6 73°; C5-C6-C7-C8 -152°; C6-C7-C8-O9 -29°; C6-C7-S10-C11 52°, 1.21
4: C1-C2-C4-C5 -160°; C2-C4-C5-C6 -75°; C5-C6-C7-C8 -97°; C6-C7-C8-O9 99°; C6-C7-S10-C11 -66°, 2.24

### CC(=O)C/C=C/[C@H](C=O)c1ccc(Cl)cc1

1: C1-C2-C4-C5 84°; C2-C4-C5-C6 -112°; C5-C6-C7-C8 -122°; C6-C7-C8-O9 -4°; C6-C7-C10-C11 -107°, 0.00
2: C1-C2-C4-C5 -59°; C2-C4-C5-C6 113°; C5-C6-C7-C8 132°; C6-C7-C8-O9 -6°; C6-C7-C10-C11 73°, 0.12
3: C1-C2-C4-C5 -169°; C2-C4-C5-C6 126°; C5-C6-C7-C8 -124°; C6-C7-C8-O9 -8°; C6-C7-C10-C11 -102°, 0.12
4: C1-C2-C4-C5 -88°; C2-C4-C5-C6 113°; C5-C6-C7-C8 -126°; C6-C7-C8-O9 -10°; C6-C7-C10-C11 -106°, 0.19
5: C1-C2-C4-C5 177°; C2-C4-C5-C6 119°; C5-C6-C7-C8 125°; C6-C7-C8-O9 94°; C6-C7-C10-C11 -120°, 0.26